Isomers, calculated (gas phase, 298.15 K)

C16H22N6O2 (±0.3 kcal/mol)

isomer: relative enthalpy (kcal/mol)
- O=C(CC[C@H]1C[C@@H]2CCN[C@@H]2O1)c1c[nH]cc1NCc1c[nH]nn1: 0.0
- O=C(CC[C@H]1C[C@H]2CCN[C@H]2O1)c1c[nH]cc1NCc1c[nH]nn1: 4.5
- O=C(CC[C@H]1C[C@H]2CCN[C@@H]2O1)c1c[nH]cc1NCc1c[nH]nn1: 21.8
- O=C(CC[C@H]1C[C@@H]2CCN[C@H]2O1)c1c[nH]cc1NCc1c[nH]nn1: 23.5

C12H14N6O (±0.3 kcal/mol)

- C(=N\COc1nc[nH]n1)/[C@H]1CCc2ccncc2N1: 0.0
- C(=N/COc1nc[nH]n1)/[C@H]1CCc2ccncc2N1: 4.2

C12H9N7OS2 (±0.9 kcal/mol)

- N#Cc1cc2csnc2cc1C(=O)N(CCN)c1nnsn1: 0.0
- CNc1nsnc1N(C#N)C(=O)c1cc2cnnc(C)c2s1: 8.5
- c1cc(NCc2oncc2Sc2nnns2)c2[nH]cnc2c1: 37.9

C8H11NO3 (±0.2 kcal/mol)

- CC(=O)N/C=C\C=C\CC(=O)O: 0.0
- CC(=O)N/C=C/C=C/CC(=O)O: 0.4
- CC(=O)N/C=C/C=C\CC(=O)O: 1.3
- CC(=O)N/C=C\C=C/CC(=O)O: 1.9

C12H18O (±0.2 kcal/mol)

- C#CC[C@H](C=C)C[C@@H](C=C)CCO: 0.0
- C#CC[C@H](C=C)C[C@H](C=C)CCO: 0.5

C16H15N7 (±0.3 kcal/mol)

- Cc1cccc(N[C@H](/C=N/c2ccnnc2)c2ncncn2)c1: 0.0
- Cc1cccc(N[C@H](/C=N\c2ccnnc2)c2ncncn2)c1: 0.2